Computed reaction thermochemistry (isolated molecules, 298.15 K, machine-learned potential, ±0.8 kcal/mol)

reaction                                                                                                                            heat of reaction (kcal/mol)  Gibbs energy of reaction (kcal/mol)
O=[N+]([O-])OCc1ccc([N+](=O)[O-])cc1 + water, O -> O=[N+]([O-])c1ccc(CO)cc1 + nitric acid, O[N+](=O)[O-]                            4.9                          2.9
O=[N+]([O-])OCc1ccc([N+](=O)[O-])cc1 + nitric acid, O[N+](=O)[O-] -> O=[N+]([O-])OCc1ccc([N+](=O)[O-])cc1[N+](=O)[O-] + water, O    -25.1                        -23.2
O=[N+]([O-])OCc1ccc([N+](=O)[O-])cc1 + nitric acid, O[N+](=O)[O-] -> O=[N+]([O-])OCc1ccc([N+](=O)[O-])c([N+](=O)[O-])c1 + water, O  -18.2                        -16.4
O=[N+]([O-])OCc1ccc([N+](=O)[O-])cc1 + 3 hydrogen, [H][H] -> Nc1ccc(CO[N+](=O)[O-])cc1 + 2 water, O                                 -111.1                       -108.0
O=[N+]([O-])OCc1ccc([N+](=O)[O-])cc1 + chlorine, ClCl -> O=[N+]([O-])OC(Cl)c1ccc([N+](=O)[O-])cc1 + hydrogen chloride, Cl           -27.4                        -27.0
O=[N+]([O-])OCc1ccc([N+](=O)[O-])cc1 + chlorine, ClCl -> O=[N+]([O-])OCc1ccc([N+](=O)[O-])cc1Cl + hydrogen chloride, Cl             -27.7                        -27.0
O=[N+]([O-])OCc1ccc([N+](=O)[O-])cc1 + methane, C -> methyl nitrate, CO[N+](=O)[O-] + Cc1ccc([N+](=O)[O-])cc1                       2.2                          -0.9
O=[N+]([O-])OCc1ccc([N+](=O)[O-])cc1 + chlorine, ClCl -> O=[N+]([O-])OCc1ccc([N+](=O)[O-])c(Cl)c1 + hydrogen chloride, Cl           -21.8                        -21.2